# Calculated geometry and vibrations (isolated molecules, Å, at the energy minimum)

## C[P@](C/N=C\[C@H]1CN1)c1cnnn1C(N)=O, C8H13N6OP

29
C[P@](C/N=C\[C@H]1CN1)c1cnnn1C(N)=O C8H13N6OP
C -0.3032 3.0144 1.5596
P -1.1580 2.0208 0.2741
C -1.7141 0.5840 1.3154
N -0.6562 0.0566 2.1485
C -0.0333 -0.9947 1.7916
C -0.2448 -1.8750 0.6230
C 0.9780 -2.4185 -0.0274
N 0.1279 -3.2950 0.7730
C 0.3292 1.3042 -0.4927
C 1.6675 1.5130 -0.2499
N 2.4191 0.8352 -1.1656
N 1.6270 0.2121 -1.9734
N 0.3554 0.4871 -1.5894
C -0.7459 -0.1087 -2.2667
N -0.3779 -0.7726 -3.3729
O -1.8658 0.0064 -1.8282
H 0.3778 2.4240 2.1682
H 0.2269 3.8378 1.0832
H -1.0698 3.4399 2.2067
H -2.1858 -0.1301 0.6399
H -2.4856 1.0027 1.9639
H 0.7852 -1.3135 2.4424
H -1.1222 -1.7189 0.0138
H 0.9590 -2.6087 -1.0905
H 1.9340 -2.1072 0.3731
H 0.5454 -3.4332 1.6882
H 2.1294 2.1049 0.5181
H -1.0903 -1.2463 -3.8936
H 0.5911 -0.8206 -3.6324

Harmonic vibrations (cm^-1): 32, 55, 65, 75, 94, 121, 142, 164, 173, 201, 226, 241, 266, 280, 302, 321, 349, 392, 432, 469, 546, 556, 581, 600, 670, 693, 698, 704, 727, 771, 830, 845, 859, 885, 904, 914, 940, 949, 965, 989, 1005, 1065, 1070, 1121, 1124, 1136, 1164, 1195, 1217, 1235, 1256, 1261, 1272, 1298, 1312, 1323, 1352, 1364, 1431, 1451, 1467, 1483, 1495, 1509, 1520, 1607, 1702, 1814, 3041, 3047, 3056, 3103, 3126, 3126, 3143, 3198, 3224, 3287, 3490, 3599, 3749
Zero-point energy: 595 kJ/mol
Entropy at 298.15 K (vibrations below 60 cm^-1 counted as 60): 534.6 J/(mol K)
Rotational constants (GHz): 0.567, 0.503, 0.399

## C[P@](C/N=C\[C@@H]1CN1)c1cnnn1C(N)=O, C8H13N6OP

29
C[P@](C/N=C\[C@@H]1CN1)c1cnnn1C(N)=O C8H13N6OP
C -3.3244 -0.9572 -0.6874
P -1.9404 0.0126 -1.4040
C -0.6648 -1.3335 -1.5199
N -0.4746 -2.0195 -0.2610
C 0.5864 -1.8267 0.4163
C 1.7722 -0.9984 0.0987
C 3.0889 -1.3998 0.6546
N 2.3391 -0.3178 1.2878
C -1.4182 0.8378 0.1311
C -2.0207 0.9002 1.3652
N -1.3321 1.7543 2.1792
N -0.3271 2.2298 1.5290
N -0.3584 1.6926 0.2795
C 0.6359 2.0383 -0.6693
N 1.5627 2.8834 -0.1736
O 0.6231 1.5615 -1.7798
H -4.1317 -0.2840 -0.4026
H -3.7005 -1.6143 -1.4712
H -3.0144 -1.5617 0.1620
H -1.0881 -2.0408 -2.2363
H 0.2275 -0.8953 -1.9661
H 0.6495 -2.3286 1.3812
H 1.7875 -0.4528 -0.8325
H 3.9668 -1.1581 0.0723
H 3.1528 -2.3035 1.2441
H 2.7125 0.5800 1.0016
H -2.8981 0.3892 1.7148
H 2.1909 3.2997 -0.8350
H 1.3978 3.3125 0.7214

Harmonic vibrations (cm^-1): 21, 52, 64, 66, 95, 128, 140, 160, 173, 207, 222, 237, 282, 291, 319, 352, 379, 398, 428, 468, 551, 556, 570, 605, 665, 698, 699, 707, 728, 772, 832, 843, 857, 880, 905, 913, 942, 947, 969, 988, 997, 1031, 1057, 1126, 1129, 1137, 1153, 1190, 1226, 1234, 1251, 1269, 1271, 1288, 1321, 1323, 1349, 1371, 1444, 1455, 1470, 1483, 1495, 1515, 1522, 1607, 1708, 1807, 3040, 3046, 3100, 3104, 3126, 3128, 3144, 3201, 3223, 3288, 3516, 3580, 3730
Zero-point energy: 595 kJ/mol
Entropy at 298.15 K (vibrations below 60 cm^-1 counted as 60): 533.6 J/(mol K)
Rotational constants (GHz): 0.582, 0.491, 0.381